## Computed enthalpies of isomers of C10H6F2N2 (gas phase, 298.15 K, machine-learned potential, ±0.03 eV)

isomer	enthalpy above the lowest of these (eV)
Fc1ccc(-c2nccc(F)n2)cc1	0.000
N#Cc1ccc2c(ccn2C(F)F)c1	0.161